# Interaction energies, calculated (gas phase, molecules kept rigid in the shapes that they have in contact, zero with the same shapes far apart, machine-learned potential, ±0.004 eV)

## formamide (NC=O) and dimethyl ether (COC), H···O

distance (Å)  interaction energy (eV)
1.51          -0.116
1.71          -0.316
1.91          -0.360
2.11          -0.337
2.31          -0.291
2.61          -0.220
2.91          -0.161
3.41          -0.096
3.91          -0.059
4.91          -0.026
5.91          -0.013
7.91          -0.005

## hydrosulfide ([SH-]) and carbon disulfide (S=C=S), S···S

distance (Å)  interaction energy (eV)
2.65          -0.318
2.85          -0.426
3.05          -0.451
3.25          -0.434
3.45          -0.397
3.75          -0.330
4.05          -0.267
4.55          -0.182
5.05          -0.122
6.05          -0.051
7.05          -0.023
9.05          -0.008